**Enthalpies of isomers (computed, isolated molecules, 298.15 K, from a machine-learned potential, ±0.3 kcal/mol)**

C16H20O:

| isomer | relative enthalpy (kcal/mol) |
| --- | --- |
| C=C[C@H](CC(C)=O)C[C@H](C=C)c1ccccc1 | 0.3 |
| C=C[C@H](CC(C)=O)C[C@@H](C=C)c1ccccc1 | 0.0 |

C6H14BNO6S2:

| isomer | relative enthalpy (kcal/mol) |
| --- | --- |
| CS(=O)(=O)[C@H]1[C@H](B(O)O)CC[C@@H]1S(N)(=O)=O | 0.0 |
| CS(=O)(=O)[C@@H]1[C@H](B(O)O)CC[C@H]1S(N)(=O)=O | 2.0 |
| CS(=O)(=O)[C@H]1[C@@H](B(O)O)CC[C@H]1S(N)(=O)=O | 11.0 |
| CS(=O)(=O)[C@H]1[C@H](B(O)O)CC[C@H]1S(N)(=O)=O | 5.3 |

C8H14S:

| isomer | relative enthalpy (kcal/mol) |
| --- | --- |
| C1CC[C@@H]2CSC[C@@H]2C1 | 1.2 |
| C1CC[C@H]2CSC[C@@H]2C1 | 0.0 |